Calculated geometry of C=C/C=C(\S)C=O, C5H6OS (isolated molecules, Å, at the energy minimum)

13
C5H6OS
C -2.1649 -1.4556 -0.5917
C -0.9340 -0.9458 -0.7411
C -0.3529 -0.0217 0.2047
C 0.8837 0.5186 0.1186
S 2.0157 0.1999 -1.1714
C 1.3088 1.4368 1.1901
O 2.3910 1.9769 1.2428
H -2.7796 -1.1879 0.2573
H -2.5776 -2.1481 -1.3092
H -0.3358 -1.2307 -1.5982
H -0.9567 0.2619 1.0607
H 2.9546 0.9933 -0.6322
H 0.5476 1.6025 1.9697

Rotational constants (GHz): 4.139, 1.279, 0.977